Reaction enthalpies from bond strengths (computed, gas phase, 298.15 K, bond dissociation enthalpies in kJ/mol, ±1.9 kJ/mol)

CCC(S)Br + hydrogen sulfide, S → SCCC(S)Br + hydrogen, [H][H]: ΔH 57 kJ/mol
  broken: C-H in CCC(S)Br 427, S-H in hydrogen sulfide, S 380
  formed: C-S in SCCC(S)Br 315, H-H in hydrogen, [H][H] 435

CCCCCBr + hydrogen peroxide, OO → methanol, CO + OCCCCBr: ΔH -195 kJ/mol
  broken: C-C in CCCCCBr 374, O-O in hydrogen peroxide, OO 210
  formed: C-O in methanol, CO 384, C-O in OCCCCBr 395

CN(C)CCCBr + chloromethane, CCl → bromoethane, CCBr + CN(C)CCCl: ΔH -1 kJ/mol
  broken: C-C in CN(C)CCCBr 378, C-Cl in chloromethane, CCl 350
  formed: C-C in bromoethane, CCBr 378, C-Cl in CN(C)CCCl 351